Geometry, computed (gas phase, Å, at the energy minimum)

28
C7H15BN2O3
H -1.045 -1.055 1.187
H 2.551 -0.168 1.274
H -0.974 0.103 -2.143
H -0.438 1.437 -0.295
O 1.372 3.648 -0.135
C 1.574 1.116 -0.183
H -0.237 -2.122 -1.322
H -3.161 -1.317 1.851
O -2.743 -1.600 -1.390
H -4.248 -2.115 0.692
N 0.317 1.223 -0.940
H -4.111 -0.362 0.703
C 1.206 -1.358 0.092
H 3.123 1.926 1.829
C -0.084 -1.232 -0.710
C -2.486 -1.366 -0.222
H 1.125 -2.185 0.801
C -3.558 -1.290 0.838
O 2.779 2.742 1.467
C -0.018 -0.014 -1.636
H 0.862 0.155 1.612
C 1.570 -0.055 0.804
B 1.929 2.546 0.421
N -1.215 -1.122 0.200
H 2.009 -1.613 -0.604
H 2.351 0.903 -0.933
H 0.806 3.365 -0.863
H 0.747 -0.192 -2.395

Structure: CC(=O)N[C@@H]1CC[C@H](B(O)O)NC1